## Conformers, computed (gas phase, atoms numbered as in the SMILES, hydrogens last, from a machine-learned potential, ±0.4 kJ/mol)

### C/C=C/C=C/C=C\S

| conformer | shape | ΔE (kJ/mol) |
| --- | --- | --- |
| 1 | C2-C3-C4-C5 -180°; C4-C5-C6-C7 -180°; C6-C7-S8-H18 180° | 0.0 |
| 2 | C2-C3-C4-C5 -180°; C4-C5-C6-C7 -178°; C6-C7-S8-H18 3° | 2.2 |
| 3 | C2-C3-C4-C5 30°; C4-C5-C6-C7 -180°; C6-C7-S8-H18 -177° | 13.2 |
| 4 | C2-C3-C4-C5 178°; C4-C5-C6-C7 -40°; C6-C7-S8-H18 -9° | 13.4 |
| 5 | C2-C3-C4-C5 34°; C4-C5-C6-C7 40°; C6-C7-S8-H18 7° | 26.3 |

### C/C=C/C=C\C=C/S

| conformer | shape | ΔE (kJ/mol) |
| --- | --- | --- |
| 1 | C2-C3-C4-C5 -180°; C4-C5-C6-C7 180°; C6-C7-S8-H18 180° | 0.0 |
| 2 | C2-C3-C4-C5 -179°; C4-C5-C6-C7 -173°; C6-C7-S8-H18 12° | 2.4 |
| 3 | C2-C3-C4-C5 -178°; C4-C5-C6-C7 57°; C6-C7-S8-H18 2° | 7.9 |
| 4 | C2-C3-C4-C5 39°; C4-C5-C6-C7 -170°; C6-C7-S8-H18 -165° | 12.4 |